Relaxed molecules, calculated positions (nm). Atoms in no particular order

H1: at (-0.2186, 0.0819, 0.0838)
N2: at (-0.2153, -0.4790, 0.0265)
H3: at (0.1843, 0.1076, 0.1362)
C4: at (0.0002, -0.2109, -0.0406)
H5: at (-0.3038, -0.1498, 0.0974)
C6: at (-0.1758, -0.3702, 0.0200)
C7: at (-0.1267, -0.2358, 0.0121)
H8: at (0.1451, -0.0614, -0.0900)
H9: at (0.0934, 0.2101, -0.2319)
C10: at (0.1463, 0.1957, 0.0847)
H11: at (0.0606, -0.2933, -0.0756)
C12: at (-0.0306, 0.0262, -0.0032)
C13: at (-0.2055, -0.1299, 0.0570)
F14: at (0.3368, 0.2729, -0.0647)
C15: at (0.2132, 0.2297, -0.0444)
C16: at (0.0218, 0.1667, -0.0079)
H17: at (-0.0591, 0.2374, 0.0106)
H18: at (0.1332, 0.2778, 0.1550)
C19: at (0.1106, 0.2050, -0.1256)
C20: at (0.0472, -0.0807, -0.0482)
C21: at (-0.1572, -0.0001, 0.0490)

Bonds of each atom but hydrogen, with their lengths:
N2: C6 0.1159
C4: C7 0.1396, H11 0.1080, C20 0.1386
C6: N2 0.1159, C7 0.1433
C7: C4 0.1396, C6 0.1433, C13 0.1394
C10: H3 0.1089, C15 0.1493, C16 0.1578, H18 0.1089
C12: C16 0.1500, C20 0.1397, C21 0.1394
C13: H5 0.1081, C7 0.1394, C21 0.1387
F14: C15 0.1325
C15: C10 0.1493, F14 0.1325, C19 0.1332
C16: C10 0.1578, C12 0.1500, H17 0.1090, C19 0.1523
C19: H9 0.1078, C15 0.1332, C16 0.1523
C20: C4 0.1386, H8 0.1082, C12 0.1397
C21: H1 0.1082, C12 0.1394, C13 0.1387

Double bond: C15=C19
Triple bond: N2#C6
Aromatic bonds: C4:C7, C4:C20, C7:C13, C12:C20, C12:C21, C13:C21

SMILES: N#Cc1ccc([C@@H]2C=C(F)C2)cc1

Atoms in the order of the SMILES: N2, C6, C7, C4, C20, C12, C16, C19, C15, F14, C10, C21, C13

---

O1: at (0.0611, -0.0330, 0.0350)
Cl2: at (0.0684, 0.4076, 0.0489)
H3: at (-0.1401, 0.2266, -0.0210)
H4: at (-0.0878, -0.0096, -0.1028)
H5: at (-0.1054, -0.2250, -0.0765)
C6: at (0.0604, 0.2359, 0.0412)
C7: at (-0.0504, 0.1724, 0.0047)
C8: at (-0.0029, -0.2492, -0.0537)
H9: at (0.0317, -0.3491, -0.0744)
Cl10: at (-0.1947, -0.0303, 0.1040)
H11: at (0.1838, -0.1916, 0.0280)
C12: at (0.0828, -0.1641, 0.0019)
C13: at (-0.0587, 0.0239, -0.0033)
H14: at (0.1517, 0.1856, 0.0682)

Bonds of each atom but hydrogen, with their lengths:
O1: C12 0.1369, C13 0.1380
Cl2: C6 0.1721
C6: Cl2 0.1721, C7 0.1328, H14 0.1077
C7: H3 0.1079, C6 0.1328, C13 0.1489
C8: H5 0.1078, H9 0.1077, C12 0.1330
Cl10: C13 0.1815
C12: O1 0.1369, C8 0.1330, H11 0.1079
C13: O1 0.1380, H4 0.1089, C7 0.1489, Cl10 0.1815

Double bonds: C6=C7, C8=C12

SMILES: C=CO[C@@H](Cl)/C=C/Cl

Atoms in the order of the SMILES: C8, C12, O1, C13, Cl10, C7, C6, Cl2

---

O1: at (-0.1533, -0.2798, 0.1705)
H2: at (0.0097, 0.0829, 0.2350)
H3: at (-0.0070, -0.1481, 0.2213)
H4: at (0.1305, 0.0209, 0.1204)
C5: at (-0.0875, -0.1608, 0.1509)
H6: at (-0.2028, -0.0908, -0.0098)
C7: at (0.0448, 0.0884, 0.1321)
C8: at (0.1834, 0.0815, -0.2100)
C9: at (-0.1210, -0.0700, 0.0585)
C10: at (0.0769, 0.0206, -0.1583)
H11: at (-0.1304, 0.0727, -0.1524)
H12: at (0.0784, 0.1900, 0.1120)
H13: at (0.0715, -0.0877, -0.1575)
N14: at (-0.0646, 0.0573, 0.0427)
H15: at (-0.0212, 0.2011, -0.1010)
H16: at (-0.2247, -0.2866, 0.1067)
H17: at (0.1910, 0.1895, -0.2109)
H18: at (0.2651, 0.0257, -0.2536)
C19: at (-0.0390, 0.0935, -0.0965)

Bonds of each atom but hydrogen, with their lengths:
O1: C5 0.1374, H16 0.0960
C5: O1 0.1374, H3 0.1077, C9 0.1338
C7: H2 0.1089, H4 0.1097, H12 0.1089, N14 0.1447
C8: C10 0.1331, H17 0.1083, H18 0.1081
C9: C5 0.1338, H6 0.1086, N14 0.1401
C10: C8 0.1331, H13 0.1084, C19 0.1502
N14: C7 0.1447, C9 0.1401, C19 0.1461
C19: C10 0.1502, H11 0.1091, N14 0.1461, H15 0.1092

Double bonds: C5=C9, C8=C10

SMILES: C=CCN(C)/C=C/O

Atoms in the order of the SMILES: C8, C10, C19, N14, C7, C9, C5, O1

---

C1: at (0.0649, 0.2694, -0.1722)
N2: at (0.0311, 0.3128, -0.5182)
C3: at (-0.1266, 0.1458, -0.2533)
C4: at (-0.0707, 0.1413, -0.0180)
H5: at (-0.2363, 0.0368, -0.1052)
S6: at (-0.0350, -0.0715, 0.3299)
O7: at (0.2121, -0.1349, 0.0399)
H8: at (0.1019, 0.2562, 0.0379)
H9: at (-0.1974, 0.0495, 0.1295)
C10: at (0.0685, -0.2176, 0.3295)
C11: at (0.0698, -0.2762, -0.0936)
C12: at (-0.0968, 0.0905, 0.1210)
O13: at (-0.1757, -0.1172, 0.3328)
H14: at (0.0637, -0.2590, 0.4299)
C15: at (0.0379, 0.2251, -0.0435)
H16: at (0.0276, -0.2884, 0.2578)
C17: at (0.0022, -0.0185, 0.1586)
C18: at (0.0093, 0.2756, -0.4107)
H19: at (0.1488, 0.3345, -0.1916)
O20: at (-0.0120, -0.1252, 0.0661)
H21: at (0.1618, -0.3152, -0.1353)
H22: at (0.1055, 0.0169, 0.1589)
H23: at (0.1708, -0.1901, 0.3041)
H24: at (0.0089, -0.2313, -0.1718)
H25: at (-0.1902, 0.1159, -0.3354)
C26: at (-0.1522, 0.1020, -0.1242)
C27: at (0.1021, -0.1727, 0.0094)
H28: at (-0.0877, 0.1714, 0.1938)
C29: at (-0.0177, 0.2297, -0.2775)
H30: at (0.0116, -0.3562, -0.0482)

Bonds of each atom but hydrogen, with their lengths:
C1: C15 0.1388, H19 0.1080, C29 0.1396
N2: C18 0.1158
C3: H25 0.1081, C26 0.1387, C29 0.1396
C4: C12 0.1503, C15 0.1395, C26 0.1395
S6: C10 0.1790, O13 0.1480, C17 0.1831
O7: C27 0.1202
C10: S6 0.1790, H14 0.1087, H16 0.1087, H23 0.1089
C11: H21 0.1083, H24 0.1088, C27 0.1495, H30 0.1089
C12: C4 0.1503, H9 0.1090, C17 0.1520, H28 0.1092
O13: S6 0.1480
C15: C1 0.1388, C4 0.1395, H8 0.1081
C17: S6 0.1831, C12 0.1520, O20 0.1419, H22 0.1092
C18: N2 0.1158, C29 0.1435
O20: C17 0.1419, C27 0.1360
C26: C3 0.1387, C4 0.1395, H5 0.1081
C27: O7 0.1202, C11 0.1495, O20 0.1360
C29: C1 0.1396, C3 0.1396, C18 0.1435

Double bonds: S6=O13, O7=C27
Triple bond: N2#C18
Aromatic bonds: C1:C15, C1:C29, C3:C26, C3:C29, C4:C15, C4:C26

SMILES: CC(=O)O[C@@H](Cc1ccc(C#N)cc1)[S@](C)=O

Atoms in the order of the SMILES: C11, C27, O7, O20, C17, C12, C4, C26, C3, C29, C18, N2, C1, C15, S6, C10, O13

---

H1: at (-0.0460, 0.0874, -0.2343)
H2: at (0.1864, 0.0342, -0.2950)
H3: at (-0.1505, 0.2978, 0.1249)
C4: at (0.3567, -0.1392, -0.1726)
N5: at (-0.2870, -0.0906, -0.0132)
H6: at (0.0575, 0.1431, 0.2861)
C7: at (0.0097, 0.0158, -0.1752)
C8: at (-0.0452, 0.1576, 0.3212)
H9: at (-0.0233, -0.1849, 0.0946)
H10: at (0.2108, -0.2360, 0.0354)
C11: at (-0.1892, -0.0091, -0.0270)
C12: at (-0.1255, 0.1928, 0.1056)
C13: at (0.0228, -0.1373, 0.0092)
C14: at (0.2153, -0.1052, -0.1345)
O15: at (-0.2506, -0.2229, -0.0435)
H16: at (-0.0588, 0.2630, 0.3475)
H17: at (0.3591, -0.2249, -0.2399)
C18: at (-0.0511, -0.0461, -0.0660)
H19: at (-0.2093, 0.1940, -0.0901)
O20: at (-0.1381, 0.1170, 0.2236)
H21: at (-0.3335, -0.2692, -0.0304)
C22: at (0.1543, -0.1657, -0.0245)
C23: at (-0.2195, 0.1352, 0.0016)
H24: at (0.4048, -0.0558, -0.2233)
H25: at (0.4158, -0.1646, -0.0848)
C26: at (0.1410, -0.0142, -0.2094)
H27: at (-0.0620, 0.0964, 0.4094)
H28: at (-0.0219, 0.1889, 0.0695)
H29: at (-0.3228, 0.1428, 0.0355)

Bonds of each atom but hydrogen, with their lengths:
C4: C14 0.1503, H17 0.1090, H24 0.1088, H25 0.1088
N5: C11 0.1281, O15 0.1405
C7: H1 0.1083, C18 0.1395, C26 0.1390
C8: H6 0.1095, H16 0.1095, O20 0.1407, H27 0.1087
C11: N5 0.1281, C18 0.1482, C23 0.1502
C12: H3 0.1096, O20 0.1408, C23 0.1516, H28 0.1098
C13: H9 0.1081, C18 0.1394, C22 0.1387
C14: C4 0.1503, C22 0.1396, C26 0.1393
O15: N5 0.1405, H21 0.0959
C18: C7 0.1395, C11 0.1482, C13 0.1394
O20: C8 0.1407, C12 0.1408
C22: H10 0.1083, C13 0.1387, C14 0.1396
C23: C11 0.1502, C12 0.1516, H19 0.1094, H29 0.1090
C26: H2 0.1083, C7 0.1390, C14 0.1393

Double bond: N5=C11
Aromatic bonds: C7:C18, C7:C26, C13:C18, C13:C22, C14:C22, C14:C26

SMILES: COCC/C(=N/O)c1ccc(C)cc1

Atoms in the order of the SMILES: C8, O20, C12, C23, C11, N5, O15, C18, C13, C22, C14, C4, C26, C7

---

C1: at (-0.0846, -0.1564, 0.1179)
H2: at (-0.1106, -0.3381, -0.0068)
H3: at (-0.2583, -0.2930, 0.0902)
C4: at (0.0563, 0.2216, -0.2956)
C5: at (0.1112, -0.0028, 0.2962)
C6: at (-0.0317, 0.0465, -0.1529)
H7: at (0.1080, 0.4062, -0.1984)
C8: at (-0.0829, -0.0951, -0.1390)
C9: at (-0.1660, -0.2606, 0.0446)
H10: at (-0.2447, -0.0599, 0.0037)
O11: at (0.0020, 0.0460, 0.3132)
H12: at (0.2546, -0.1240, 0.1874)
O13: at (0.2180, 0.0337, 0.3705)
H14: at (-0.0476, 0.0988, 0.0553)
H15: at (-0.1275, -0.1131, 0.2068)
H16: at (-0.0043, 0.0282, -0.3649)
H17: at (0.0403, 0.3259, 0.0259)
H18: at (0.1856, 0.1004, 0.4323)
C19: at (0.0616, -0.1680, 0.1171)
H20: at (-0.1482, -0.1172, -0.2237)
C21: at (-0.1578, -0.1225, -0.0115)
C22: at (-0.0188, 0.1320, -0.0436)
H23: at (0.0013, -0.1643, -0.1477)
C24: at (0.0313, 0.2609, -0.0601)
H25: at (0.1038, -0.2375, 0.0454)
C26: at (0.0692, 0.3061, -0.1859)
H27: at (0.0848, 0.2559, -0.3941)
C28: at (0.1489, -0.1037, 0.1961)
C29: at (0.0060, 0.0933, -0.2789)

Bonds of each atom but hydrogen, with their lengths:
C1: C9 0.1512, H15 0.1078, C19 0.1467, C21 0.1525
C4: C26 0.1391, H27 0.1081, C29 0.1388
C5: O11 0.1208, O13 0.1351, C28 0.1470
C6: C8 0.1512, C22 0.1394, C29 0.1396
C8: C6 0.1512, H20 0.1092, C21 0.1504, H23 0.1093
C9: C1 0.1512, H2 0.1082, H3 0.1079, C21 0.1493
O11: C5 0.1208
O13: C5 0.1351, H18 0.0965
C19: C1 0.1467, H25 0.1084, C28 0.1342
C21: C1 0.1525, C8 0.1504, C9 0.1493, H10 0.1082
C22: C6 0.1394, H14 0.1082, C24 0.1393
C24: H17 0.1082, C22 0.1393, C26 0.1389
C26: C4 0.1391, H7 0.1081, C24 0.1389
C28: C5 0.1470, H12 0.1080, C19 0.1342
C29: C4 0.1388, C6 0.1396, H16 0.1084

Double bonds: C5=O11, C19=C28
Aromatic bonds: C4:C26, C4:C29, C6:C22, C6:C29, C22:C24, C24:C26

SMILES: O=C(O)/C=C\[C@@H]1C[C@@H]1Cc1ccccc1

Atoms in the order of the SMILES: O11, C5, O13, C28, C19, C1, C9, C21, C8, C6, C22, C24, C26, C4, C29